Tautomers (calculated, gas phase, 298.15 K, ±2 kJ/mol)

tautomer A,tautomer B,ΔH (A to B) (kJ/mol),ΔG (A to B) (kJ/mol),B at equilibrium (%)
COC(O)=C1CCCCC1SC,COC(=O)C1CCCCC1SC,-108,-108,>99
COC(O)=C1CCCCC1=[N+]([O-])O,COC(=O)C1CCCCC1[N+](=O)[O-],-112,-114,>99
COC(=O)C1CCCCC1=[N+]([O-])O,COC(=O)C1CCCCC1[N+](=O)[O-],-57,-56,>99
COC(O)=C1CCCCC1[N+](=O)[O-],COC(=O)C1CCCCC1[N+](=O)[O-],-113,-113,>99
COC(O)=C1CCCCC1c1ccccc1,COC(=O)C1CCCCC1c1ccccc1,-122,-121,>99
COC1CCCCC1=C(O)O,COC1CCCCC1C(=O)O,-93,-93,>99